Reaction enthalpies from bond strengths (calculated, isolated molecules, 298.15 K, bond dissociation enthalpies in kcal/mol, from a machine-learned potential, ±0.6 kcal/mol)

Nc1cnccc1Cc1ccccc1 + chloromethane (CCl) → methane (C) + Nc1cnccc1C(Cl)c1ccccc1; broken H-C in Nc1cnccc1Cc1ccccc1 85.4, C-Cl in chloromethane (CCl) 83.6; formed H-C in methane (C) 104.7, C-Cl in Nc1cnccc1C(Cl)c1ccccc1 67.9; ΔH 169.0 - 172.6 = -3.6 kcal/mol